Distorted molecules, calculated positions (Å) and forces (kcal/mol/Å, ±0.2). Atoms in the order of the SMILES, hydrogens last

# CN(C)c1cccc(/C=C\c2ccco2)c1

Energy above the relaxed shape: 3.5 kcal/mol

| atom | x (Å) | y (Å) | z (Å) | Fx (kcal/mol/Å) | Fy (kcal/mol/Å) | Fz (kcal/mol/Å) |
| --- | --- | --- | --- | --- | --- | --- |
| C1 | -0.895 | -1.850 | -3.190 | 78.3 | 16.0 | -11.9 |
| N2 | -0.425 | -0.911 | -2.193 | 1.4 | 1.8 | -0.2 |
| C3 | 0.655 | -0.042 | -2.616 | 0.4 | -0.7 | 1.2 |
| C4 | -0.436 | -1.322 | -0.865 | -0.4 | -0.5 | -0.3 |
| C5 | -1.256 | -2.382 | -0.437 | -0.1 | 0.6 | -0.6 |
| C6 | -1.296 | -2.743 | 0.902 | 0.0 | -0.7 | -0.1 |
| C7 | -0.528 | -2.080 | 1.849 | 0.6 | 0.6 | 0.4 |
| C8 | 0.294 | -1.027 | 1.445 | -0.3 | -0.3 | -0.3 |
| C9 | 1.136 | -0.336 | 2.437 | 0.0 | 0.6 | 0.0 |
| C10 | 1.361 | 0.984 | 2.562 | -0.3 | -0.5 | -0.1 |
| C11 | 0.758 | 2.088 | 1.842 | 0.9 | 0.0 | 0.5 |
| C12 | -0.338 | 2.274 | 1.049 | -0.9 | 0.2 | -0.5 |
| C13 | -0.392 | 3.668 | 0.745 | 0.8 | -0.5 | 0.3 |
| C14 | 0.672 | 4.231 | 1.370 | 0.3 | 0.3 | 0.1 |
| O15 | 1.379 | 3.294 | 2.046 | -0.2 | -0.4 | 0.0 |
| C16 | 0.352 | -0.676 | 0.097 | 0.3 | 0.1 | 0.6 |
| H17 | -1.862 | -2.064 | -3.047 | -83.2 | -18.5 | 13.2 |
| H18 | -0.803 | -1.391 | -4.170 | 1.6 | 0.2 | -0.6 |
| H19 | -0.329 | -2.790 | -3.187 | 1.9 | 0.5 | -0.6 |
| H20 | 0.634 | 0.892 | -2.058 | 0.0 | 0.4 | 0.1 |
| H21 | 1.644 | -0.499 | -2.486 | -0.1 | 0.0 | -0.1 |
| H22 | 0.517 | 0.197 | -3.666 | -0.2 | 0.1 | -0.6 |
| H23 | -1.861 | -2.928 | -1.144 | -0.2 | 0.1 | 0.0 |
| H24 | -1.935 | -3.562 | 1.204 | 0.1 | 0.2 | -0.1 |
| H25 | -0.563 | -2.370 | 2.890 | -0.1 | -0.1 | -0.1 |
| H26 | 1.627 | -0.978 | 3.158 | 0.0 | -0.1 | 0.0 |
| H27 | 2.054 | 1.303 | 3.330 | 0.1 | 0.1 | 0.1 |
| H28 | -1.024 | 1.510 | 0.732 | 0.0 | 0.0 | -0.1 |
| H29 | -1.122 | 4.178 | 0.144 | -0.6 | 0.4 | -0.4 |
| H30 | 1.048 | 5.235 | 1.429 | -0.3 | 0.0 | -0.1 |
| H31 | 1.023 | 0.118 | -0.188 | 0.1 | 0.2 | -0.1 |

Bond to hydrogen, length, relaxed length, force on H away from its neighbour:
C1–H17 1.001 1.088 86.2
C1–H18 1.086 1.086 0.8
C1–H19 1.097 1.097 0.6
C3–H20 1.088 1.088 0.4
C3–H21 1.097 1.097 -0.1
C3–H22 1.086 1.086 0.6
C5–H23 1.079 1.079 0.1
C6–H24 1.082 1.082 -0.2
C7–H25 1.081 1.081 -0.1
C9–H26 1.083 1.083 0.1
C10–H27 1.083 1.083 0.2
C12–H28 1.075 1.075 0.0
C13–H29 1.074 1.074 0.8
C14–H30 1.074 1.074 -0.1
C16–H31 1.078 1.078 0.2

# CC(=O)N[C@H](C)OC(C)=O

Energy above the relaxed shape: 265.6 kcal/mol

| atom | x (Å) | y (Å) | z (Å) | Fx (kcal/mol/Å) | Fy (kcal/mol/Å) | Fz (kcal/mol/Å) |
| --- | --- | --- | --- | --- | --- | --- |
| C1 | 1.457 | 2.975 | 0.135 | -99.5 | -77.9 | -14.9 |
| C2 | 1.464 | 1.315 | 0.560 | -28.1 | 51.9 | -80.4 |
| O3 | 2.101 | 0.923 | 1.489 | -22.8 | -10.9 | -22.6 |
| N4 | 0.709 | 0.421 | -0.587 | 538.2 | -214.6 | 516.2 |
| C5 | 0.567 | -0.848 | -0.196 | 36.6 | 16.0 | 234.0 |
| C6 | 0.811 | -1.670 | -1.191 | -43.8 | -149.9 | -222.8 |
| O7 | -0.650 | -1.269 | 0.807 | -43.9 | 46.6 | -74.4 |
| C8 | -1.816 | -0.832 | 0.229 | 104.5 | 59.4 | -169.8 |
| C9 | -2.981 | -1.077 | 1.048 | -65.1 | -268.1 | -345.2 |
| O10 | -1.721 | -0.220 | -1.116 | -32.9 | -78.3 | 177.4 |
| H11 | 2.365 | 3.253 | 0.565 | 51.2 | 20.0 | -22.3 |
| H12 | 0.926 | 3.107 | -1.037 | 54.4 | -0.1 | 84.8 |
| H13 | 0.810 | 3.427 | 0.936 | -6.1 | -10.6 | -26.0 |
| H14 | 0.198 | 0.740 | -1.018 | -488.2 | 315.2 | -408.4 |
| H15 | 1.357 | -1.186 | 0.707 | -37.2 | 38.1 | -50.9 |
| H16 | 0.687 | -2.803 | -1.041 | 1.2 | 41.5 | -2.9 |
| H17 | 1.794 | -1.467 | -1.542 | 22.3 | -4.3 | -1.5 |
| H18 | 0.154 | -1.289 | -2.203 | 33.3 | -34.9 | 59.9 |
| H19 | -2.807 | -0.582 | 1.722 | 49.2 | 190.4 | 320.9 |
| H20 | -3.834 | -0.838 | 0.413 | -3.2 | 4.1 | 15.3 |
| H21 | -2.849 | -2.295 | 0.984 | -20.1 | 66.5 | 33.8 |

Bond to hydrogen, length, relaxed length, force on H away from its neighbour:
C1–H11 1.042 1.086 40.7
C1–H12 1.293 1.088 -99.2
C1–H13 1.125 1.089 -19.3
N4–H14 0.741 1.005 710.2
C5–H15 1.246 1.084 -70.8
C6–H16 1.150 1.089 -41.4
C6–H17 1.063 1.088 20.3
C6–H18 1.265 1.087 -75.7
C9–H19 0.854 1.087 373.6
C9–H20 1.090 1.083 -5.5
C9–H21 1.227 1.089 -69.9